Enthalpies of isomers, calculated (gas phase, 298.15 K):

C16H24N2O6 (±0.015 eV):

isomer: relative enthalpy (eV)
- COC(=O)[C@@H](c1nocc1CCO)N(C(C)=O)[C@@H](O)C1CCCC1: 0.000
- COC(=O)[C@@H](c1nocc1CCO)N(C(C)=O)[C@H](O)C1CCCC1: 0.109

C10H11NO (±0.01 eV):

- OC/C=C/C=N/c1ccccc1: 0.000
- OC/C=C\C=N\c1ccccc1: 0.001
- OC/C=C/C=N\c1ccccc1: 0.073
- OC/C=C\C=N/c1ccccc1: 0.188

C7H15N2O2P (±0.01 eV):

- CP(C)[C@@H](N)C(=O)NC[C@H]1CO1: 0.000
- CP(C)[C@@H](N)C(=O)NC[C@@H]1CO1: 0.014

C10H16O2 (±0.02 eV):

- O=C(O)[C@H]1CC[C@@H]2CC[C@@H]2CC1: 0.000
- CC(C)[C@@H]1C[C@H](C2CC2)OC1=O: 0.319
- CC(C)(C)C1=C[C@@H](CC(=O)O)C1: 0.512
- C=CC(C=C)OC(=O)CC(C)C: 0.866
- C=CC(C=C)OC/C=C/CCO: 2.557
- C=CO[C@@H](/C=C/COC)C(=C)C: 2.712
- C=C[C@@H](O/C=C/C(C)C)[C@@H]1CO1: 2.813
- C=C[C@@H](COC)O/C=C/C1CC1: 3.167